# Computed geometry (gas phase, Å, at the energy minimum)

30
C10H18O2
H 2.5552 0.5309 -0.9461
H -2.2514 -1.4368 -1.1869
C 1.5340 2.1485 -2.0069
H -3.6390 -1.4526 0.8639
H 1.5516 1.6329 -2.9642
C 2.7185 3.0747 -1.6452
H 3.6436 2.7385 -2.1091
H 3.5081 2.4185 0.3915
O 0.8102 0.8956 0.0795
C -1.8116 -1.7499 -0.2383
H 0.8217 -1.0342 -0.6503
H -1.1284 -2.5778 -0.4584
H -3.0226 -2.8180 2.8108
H 2.5973 4.1388 -1.8252
H -1.6769 0.2545 0.5251
C 0.1277 -0.1931 -0.5090
H -0.0120 -0.2102 2.2610
H -3.3931 -3.1174 0.3381
H 0.2016 -1.8595 1.6422
H -0.2544 0.0896 -1.4977
O -1.5744 -1.4374 2.6069
C -0.5149 -1.0323 1.7601
H 0.5820 2.6637 -1.8794
C -2.2656 -2.5523 2.0761
C 2.6011 2.5778 -0.1856
H 1.9047 3.1926 0.3827
H -1.5710 -3.3977 1.9741
C -2.8873 -2.2326 0.7279
C -1.0176 -0.6071 0.3872
C 1.8626 1.3524 -0.7249
SMILES: C1CC(OC[C@H]2CCCOC2)C1